A distorted molecule: calculated forces (eV/Å, ±0.009) and positions (Å); atoms in the order of the SMILES, hydrogens last

C=C(C)CSC(=O)CC(N)=O:

Energy above the relaxed shape: 1.162 eV

22
forces, positions
C -3.081 0.221 -3.207 1.042 -3.160 -1.916
C 3.141 -0.177 3.768 0.342 -2.177 -1.358
C -3.685 -3.776 1.883 -0.885 -1.585 -1.765
C -0.148 0.234 -2.364 0.907 -1.646 0.032
S 0.626 -0.280 -0.399 1.407 0.087 -0.110
C -0.383 -1.875 0.703 0.035 0.924 0.512
O 0.161 0.033 -0.318 -0.956 0.388 0.989
C -2.584 3.314 0.505 0.214 2.347 0.477
C 0.570 1.066 1.791 -0.103 3.102 1.821
N 1.713 -0.380 -3.351 -1.165 2.663 2.611
O -1.197 -1.538 -0.847 0.619 4.054 2.162
H 2.064 -0.736 1.132 1.977 -3.475 -1.654
H 0.537 0.489 1.230 0.646 -3.596 -2.886
H 1.811 0.535 -1.199 -1.751 -1.750 -0.979
H -0.560 -0.406 -1.334 -1.225 -2.127 -2.602
H 0.282 4.047 -0.739 -0.833 -0.619 -1.993
H -0.309 -0.383 0.623 0.127 -1.620 0.765
H -0.206 -0.237 0.262 1.818 -2.165 0.307
H 0.746 -0.387 0.631 -0.561 2.749 -0.247
H 1.044 -0.088 -0.334 1.144 2.753 0.175
H -0.396 -0.074 0.623 -1.582 1.823 2.242
H -0.146 0.397 0.941 -1.322 3.058 3.494